Effects of one substituent, computed (gas phase, 298.15 K, from a machine-learned potential, ±0.6 kcal/mol):

Bond dissociation enthalpy:

| substituent | molecule | product | bond dissociation enthalpy (kcal/mol) |
| --- | --- | --- | --- |
| 4-methylphenyl | Cc1ccc(NC(=O)NCN)cc1 | Cc1ccc([N]C(=O)NCN)cc1 + [H] | 90.3 |
| hydroxymethyl | NCNC(=O)NCO | NCNC(=O)[N]CO + [H] | 104.5 |
| methoxymethyl | COCNC(=O)NCN | COC[N]C(=O)NCN + [H] | 104.7 |
| nitro | NCNC(=O)N[N+](=O)[O-] | NCNC(=O)[N][N+](=O)[O-] + [H] | 105.6 |
| H | NCNC(N)=O | [NH]C(=O)NCN + [H] | 107.7 |

Deprotonation enthalpy:

| substituent | molecule | product | deprotonation enthalpy (kcal/mol) |
| --- | --- | --- | --- |
| 4-cyanophenyl | C=CC(CCO)OC(=O)Cc1ccc(C#N)cc1 | C=CC(CCO)OC(=O)[CH-]c1ccc(C#N)cc1 | 331.5 |
| methylsulfonyl | C=CC(CCO)OC(=O)CS(C)(=O)=O | C=CC(CCO)OC(=O)[CH-]S(C)(=O)=O | 335.1 |
| 4-methoxyphenyl | C=CC(CCO)OC(=O)Cc1ccc(OC)cc1 | C=CC(CCO)OC(=O)[CH-]c1ccc(OC)cc1 | 352.3 |
| 2-oxopropyl | C=CC(CCO)OC(=O)CCC(C)=O | C=CC(CCO)OC(=O)[CH-]CC(C)=O | 359.1 |
| H | C=CC(CCO)OC(C)=O | C=CC(CCO)OC([CH2-])=O | 360.7 |

Proton affinity:

| substituent | molecule | product | proton affinity (kcal/mol) |
| --- | --- | --- | --- |
| 4-nitrophenyl | O=[N+]([O-])c1ccc([SiH2]OCC2CO2)cc1 | O=[N+]([O-])c1ccc([SiH2][OH+]CC2CO2)cc1 | 194.2 |
| 4-cyanophenyl | N#Cc1ccc([SiH2]OCC2CO2)cc1 | N#Cc1ccc([SiH2][OH+]CC2CO2)cc1 | 195.2 |
| 2-thienyl | c1csc([SiH2]OCC2CO2)c1 | c1csc([SiH2][OH+]CC2CO2)c1 | 201.1 |
| propynyl | CC#C[SiH2]OCC1CO1 | CC#C[SiH2][OH+]CC1CO1 | 201.3 |
| 4-aminophenyl | Nc1ccc([SiH2]OCC2CO2)cc1 | Nc1ccc([SiH2][OH+]CC2CO2)cc1 | 207.1 |